Conformers (computed, isolated molecules, atoms numbered as in the SMILES, hydrogens last, from a machine-learned potential, ±0.4 kJ/mol):

C#CN1c2ncccc2N[C@H]1C=O

conformer	shape	relative energy (kJ/mol)
1	N10-C11-C12-O13 -11°	0.0
2	N10-C11-C12-O13 -109°	4.0

C[C@H]1[C@H]2NCS[C@H]2CC[C@H]1Br

conformer	shape	relative energy (kJ/mol)
1	C1 on C2 equatorial; N4 on C3 axial; S6 on C7 equatorial; Br11 on C10 axial	0.0
2	C1 on C2 equatorial; N4 on C3 axial; S6 on C7 equatorial; Br11 on C10 axial	20.3
3	differs in other angles	23.0

C[C@H]1[C@H]2NCS[C@H]2CC[C@@H]1Br

conformer	shape	relative energy (kJ/mol)
1	C1 on C2 equatorial; N4 on C3 axial; S6 on C7 equatorial; Br11 on C10 equatorial	0.0
2	C1 on C2 equatorial; N4 on C3 axial; S6 on C7 equatorial; Br11 on C10 equatorial	6.1
3	differs in other angles	12.0
4	C1 on C2 axial; N4 on C3 equatorial; S6 on C7 axial; Br11 on C10 axial	13.8
5	differs in other angles	17.7

C[C@H]1[C@H]2NCS[C@@H]2CC[C@H]1Br

conformer	shape	relative energy (kJ/mol)
1	C1 on C2 axial; N4 on C3 equatorial; S6 on C7 equatorial; Br11 on C10 equatorial	0.0
2	differs in other angles	11.7
3	differs in other angles	27.1